Isomers, computed (isolated molecules, 298.15 K):

**C12H16BF3N4O2S (±0.3 kcal/mol)**

| isomer | ΔH relative to the lowest isomer listed (kcal/mol) |
| --- | --- |
| CN(C)[C@@H]1CC[C@@H](C#Cc2nc(C(F)(F)F)ns2)N[C@H]1B(O)O | 5.7 |
| CN(C)[C@@H]1CC[C@H](C#Cc2nc(C(F)(F)F)ns2)N[C@@H]1B(O)O | 4.0 |
| CN(C)[C@@H]1CC[C@H](C#Cc2nc(C(F)(F)F)ns2)N[C@H]1B(O)O | 2.2 |
| CN(C)[C@@H]1CC[C@@H](C#Cc2nc(C(F)(F)F)ns2)N[C@@H]1B(O)O | 0.0 |

**C6H10O2 (±0.18 kcal/mol)**

| isomer | ΔH relative to the lowest isomer listed (kcal/mol) |
| --- | --- |
| C(C[C@@H]1CO1)[C@@H]1CO1 | 0.3 |
| C(C[C@H]1CO1)[C@@H]1CO1 | 0.0 |

**C4H5BN2O2 (±0.4 kcal/mol)**

| isomer | ΔH relative to the lowest isomer listed (kcal/mol) |
| --- | --- |
| OB(O)c1cnccn1 | 11.5 |
| OB(O)c1cncnc1 | 3.7 |
| OB(O)c1ncccn1 | 0.9 |
| OB(O)c1ccncn1 | 0.0 |

**C12H15N5O2S2 (±0.3 kcal/mol)**

| isomer | ΔH relative to the lowest isomer listed (kcal/mol) |
| --- | --- |
| CS(=O)(=O)[C@@H]1CCCN(C#N)S[C@@H]1/N=C\c1cccnn1 | 3.0 |
| CS(=O)(=O)[C@@H]1CCCN(C#N)S[C@H]1/N=C\c1cccnn1 | 2.2 |
| CS(=O)(=O)[C@@H]1CCCN(C#N)S[C@H]1/N=C/c1cccnn1 | 0.2 |
| CS(=O)(=O)[C@@H]1CCCN(C#N)S[C@@H]1/N=C/c1cccnn1 | 0.0 |

**C13H23BrN4O4 (±0.9 kcal/mol)**

| isomer | ΔH relative to the lowest isomer listed (kcal/mol) |
| --- | --- |
| CCC(=O)[C@@]1(NO)CO[C@@H]2N[C@@H](NC(C)=O)[C@@H](NC)[C@]2(Br)C1 | 15.3 |
| CN(C[C@@H]1NCCCO1)[C@@H]1[C@@H](O)[C@](Br)(C=O)CN[C@H]1C(N)=O | 0.0 |

**C10H15NO2 (±0.2 kcal/mol)**

| isomer | ΔH relative to the lowest isomer listed (kcal/mol) |
| --- | --- |
| C#CN1C[C@@H]2[C@@H]1[C@H](CO)C[C@@H]2OC | 23.8 |
| C#CN1C[C@@H]2[C@@H]1[C@@H](CO)C[C@H]2OC | 23.5 |
| C#CN1C[C@@H]2[C@H]1[C@@H](CO)C[C@@H]2OC | 0.0 |